**Calculated electron affinities of radicals (isolated molecules, 298.15 K, ±0.6 kcal/mol)**

| radical | anion | electron affinity (kcal/mol) |
| --- | --- | --- |
| [CH2]C(=O)OC1CCN(OC(C)=O)C(=O)C1 | [CH2-]C(=O)OC1CCN(OC(C)=O)C(=O)C1 | 50.4 |
| [CH2]C(=O)ON1CCC(OC(C)=O)CC1=O | [CH2-]C(=O)ON1CCC(OC(C)=O)CC1=O | 52.5 |
| CC(=O)OC1[CH]C(=O)N(OC(C)=O)CC1 | CC(=O)OC1[CH-]C(=O)N(OC(C)=O)CC1 | 57.8 |
| [CH2]C(=O)OC1CCN([N+](=O)[O-])C(=O)C1 | [CH2-]C(=O)OC1CCN([N+](=O)[O-])C(=O)C1 | 55.1 |
| CC(=O)OC1[CH]C(=O)N([N+](=O)[O-])CC1 | CC(=O)OC1[CH-]C(=O)N([N+](=O)[O-])CC1 | 64.5 |
| [CH2]C(=O)OC1CCN(c2ccccc2)C(=O)C1 | [CH2-]C(=O)OC1CCN(c2ccccc2)C(=O)C1 | 50.8 |
| CC(=O)OC1[CH]C(=O)N(c2ccccc2)CC1 | CC(=O)OC1[CH-]C(=O)N(c2ccccc2)CC1 | 53.0 |
| [CH2]C(=O)OC1CCNC(=O)C1 | [CH2-]C(=O)OC1CCNC(=O)C1 | 48.6 |
| CC(=O)OC1CC[N]C(=O)C1 | CC(=O)OC1CC[N-]C(=O)C1 | 61.6 |
| [CH2]C(=O)ON1CCC(Br)CC1=O | [CH2-]C(=O)ON1CCC(Br)CC1=O | 54.4 |
| [CH2]C(=O)ON1CCC(C#N)CC1=O | [CH2-]C(=O)ON1CCC(C#N)CC1=O | 57.0 |
| CC(=O)ON1CC[C](C#N)CC1=O | CC(=O)ON1CC[C-](C#N)CC1=O | 44.7 |
| CC(=O)ON1CCC(C#N)[CH]C1=O | CC(=O)ON1CCC(C#N)[CH-]C1=O | 55.9 |